Computed vibrations (isolated molecules, harmonic)

CN(C)[C@@H]1SC[C@H]2CCCC[C@@H](O)C[C@@H]2S1, C12H23NOS2

Harmonic vibrations (cm^-1): 41, 54, 81, 91, 102, 142, 180, 200, 229, 232, 239, 257, 265, 285, 292, 297, 306, 337, 341, 394, 404, 416, 429, 447, 488, 525, 554, 591, 720, 737, 771, 794, 814, 820, 835, 843, 868, 907, 912, 956, 995, 1033, 1038, 1053, 1072, 1082, 1088, 1106, 1119, 1124, 1130, 1139, 1160, 1174, 1186, 1196, 1205, 1217, 1232, 1249, 1270, 1277, 1301, 1309, 1324, 1326, 1335, 1356, 1361, 1368, 1383, 1389, 1393, 1402, 1407, 1446, 1458, 1461, 1474, 1484, 1489, 1490, 1494, 1502, 1506, 1510, 1522, 1530, 2978, 2982, 2984, 3010, 3015, 3019, 3024, 3026, 3036, 3044, 3046, 3051, 3064, 3067, 3083, 3088, 3089, 3092, 3094, 3123, 3127, 3139, 3827
Zero-point energy: 9.384 eV
Entropy at 298.15 K (vibrations below 60 cm^-1 counted as 60): 546.9 J/(mol K)
Rotational constants (GHz): 0.820, 0.256, 0.216

CN(C)[C@@H]1SCCCC[C@@H]2[C@@H](CO[C@@H]3CSC[C@@H](O)C3)CCC[C@@H]21, C19H35NO2S2

Harmonic vibrations (cm^-1): 10, 19, 33, 67, 79, 86, 101, 107, 130, 141, 159, 170, 178, 203, 205, 214, 240, 247, 257, 259, 266, 282, 310, 320, 322, 335, 345, 362, 396, 415, 428, 442, 445, 453, 467, 481, 491, 520, 560, 573, 649, 661, 674, 696, 721, 749, 759, 763, 791, 801, 832, 837, 851, 856, 872, 875, 893, 922, 932, 936, 947, 1000, 1002, 1011, 1030, 1038, 1043, 1055, 1060, 1063, 1070, 1081, 1086, 1100, 1104, 1114, 1118, 1130, 1136, 1148, 1158, 1170, 1183, 1184, 1188, 1204, 1207, 1213, 1220, 1236, 1262, 1269, 1270, 1273, 1282, 1290, 1300, 1306, 1313, 1317, 1322, 1325, 1335, 1346, 1348, 1366, 1370, 1373, 1373, 1383, 1384, 1391, 1395, 1405, 1409, 1413, 1423, 1431, 1439, 1440, 1460, 1466, 1468, 1470, 1485, 1488, 1490, 1491, 1496, 1504, 1505, 1508, 1514, 1523, 1524, 1529, 2965, 2972, 2986, 2987, 2992, 3010, 3015, 3016, 3026, 3032, 3036, 3037, 3042, 3045, 3048, 3050, 3056, 3062, 3064, 3065, 3069, 3074, 3075, 3075, 3089, 3097, 3102, 3103, 3116, 3116, 3116, 3121, 3136, 3162, 3747
Zero-point energy: 14.424 eV
Entropy at 298.15 K (vibrations below 60 cm^-1 counted as 60): 688.7 J/(mol K)
Rotational constants (GHz): 0.415, 0.081, 0.077